# Bond dissociation enthalpy by substituent (computed, isolated molecules, 298.15 K, ±2 kJ/mol)

substituent: molecule; product; bond dissociation enthalpy (kJ/mol)
- amino: Nc1cc(O)[nH]n1; NC1=N[N]C(O)=C1 + [H]; 355.8
- acetamido: CC(=O)Nc1cc(O)[nH]n1; CC(=O)NC1=N[N]C(O)=C1 + [H]; 373.8
- phenyl: Oc1cc(-c2ccccc2)n[nH]1; OC1=CC(c2ccccc2)=N[N]1 + [H]; 380.9
- ethyl: CCc1cc(O)[nH]n1; CCC1=N[N]C(O)=C1 + [H]; 389.3
- methyl: Cc1cc(O)[nH]n1; CC1=N[N]C(O)=C1 + [H]; 389.5
- chloro: Oc1cc(Cl)n[nH]1; OC1=CC(Cl)=N[N]1 + [H]; 392.6
- hydroxymethyl: OCc1cc(O)[nH]n1; OCC1=N[N]C(O)=C1 + [H]; 395.0
- carbamoyl: NC(=O)c1cc(O)[nH]n1; NC(=O)C1=N[N]C(O)=C1 + [H]; 400.2
- cyano: N#Cc1cc(O)[nH]n1; N#CC1=N[N]C(O)=C1 + [H]; 402.9
- methoxycarbonyl: COC(=O)c1cc(O)[nH]n1; COC(=O)C1=N[N]C(O)=C1 + [H]; 403.5
- acetyl: CC(=O)c1cc(O)[nH]n1; CC(=O)C1=N[N]C(O)=C1 + [H]; 404.4
- formyl: O=Cc1cc(O)[nH]n1; O=CC1=N[N]C(O)=C1 + [H]; 407.1

- acetyl: CC(=O)C(Nc1ccncc1)C(=O)O; CC(=O)[C](Nc1ccncc1)C(=O)O + [H]; 320.7
- 2-furyl: O=C(O)C(Nc1ccncc1)c1ccco1; O=C(O)[C](Nc1ccncc1)c1ccco1 + [H]; 321.3
- H: O=C(O)CNc1ccncc1; O=C(O)[CH]Nc1ccncc1 + [H]; 334.8
- methyl: CC(Nc1ccncc1)C(=O)O; C[C](Nc1ccncc1)C(=O)O + [H]; 338.6
- allyl: C=CCC(Nc1ccncc1)C(=O)O; C=CC[C](Nc1ccncc1)C(=O)O + [H]; 349.4
- methoxy: COC(Nc1ccncc1)C(=O)O; CO[C](Nc1ccncc1)C(=O)O + [H]; 351.0